Isomers (calculated, gas phase, 298.15 K, ±0.3 kcal/mol):

C10H8N2O2

| isomer | ΔH relative to the lowest isomer listed (kcal/mol) |
| --- | --- |
| CC(=O)O/N=C\c1ccc(C#N)cc1 | 2.5 |
| CC(=O)O/N=C/c1ccc(C#N)cc1 | 0.0 |

C3H6N2OS

| isomer | ΔH relative to the lowest isomer listed (kcal/mol) |
| --- | --- |
| CC(=[N+]=[N-])[S@](C)=O | 76.5 |
| C[S@](=O)CN=C=N | 53.7 |
| NC(=S)N[C@H]1CO1 | 40.2 |
| N#C[C@](N)(S)CO | 32.3 |
| N#C[C@](N)(O)CS | 25.8 |
| NC(=O)CC(N)=S | 0.0 |

C12H11F3O2

| isomer | ΔH relative to the lowest isomer listed (kcal/mol) |
| --- | --- |
| O=C(/C=C\Cc1ccccc1)COC(F)(F)F | 2.0 |
| O=C(/C=C/Cc1ccccc1)COC(F)(F)F | 0.0 |

C10H13NO2S

| isomer | ΔH relative to the lowest isomer listed (kcal/mol) |
| --- | --- |
| CS(=O)(=O)C/C=C\c1cccc(N)c1 | 1.5 |
| CS(=O)(=O)C/C=C/c1cccc(N)c1 | 0.0 |